Calculated bond dissociation enthalpy by substituent (gas phase, 298.15 K, ±0.02 eV):

substituent	molecule	product	bond dissociation enthalpy (eV)
formyl	COc1cccc(OCC=O)c1	COc1cccc([O])c1 + [CH2]C=O	2.441
carboxy	COc1cccc(OCC(=O)O)c1	COc1cccc([O])c1 + [CH2]C(=O)O	2.515
acetyl	COc1cccc(OCC(C)=O)c1	COc1cccc([O])c1 + [CH2]C(C)=O	2.547
carbamoyl	COc1cccc(OCC(N)=O)c1	COc1cccc([O])c1 + [CH2]C(N)=O	2.708
H	COc1cccc(OC)c1	[CH3] + COc1cccc([O])c1	2.766
amino	COc1cccc(OCN)c1	COc1cccc([O])c1 + [CH2]N	2.768
bromo	COc1cccc(OCBr)c1	COc1cccc([O])c1 + [CH2]Br	2.818
methyl	CCOc1cccc(OC)c1	[CH2]C + COc1cccc([O])c1	2.864
isopropyl	COc1cccc(OCC(C)C)c1	COc1cccc([O])c1 + [CH2]C(C)C	2.896
benzyl	COc1cccc(OCCc2ccccc2)c1	COc1cccc([O])c1 + [CH2]Cc1ccccc1	2.899
aminomethyl	COc1cccc(OCCN)c1	COc1cccc([O])c1 + [CH2]CN	2.912
tert-butyl	COc1cccc(OCC(C)(C)C)c1	COc1cccc([O])c1 + [CH2]C(C)(C)C	2.925

substituent	molecule	product	bond dissociation enthalpy (eV)
amino	CC(N)c1ccccc1	C[C](N)c1ccccc1 + [H]	3.507
4-nitrophenyl	CC(c1ccccc1)c1ccc([N+](=O)[O-])cc1	C[C](c1ccccc1)c1ccc([N+](=O)[O-])cc1 + [H]	3.591
methoxycarbonyl	COC(=O)C(C)c1ccccc1	COC(=O)[C](C)c1ccccc1 + [H]	3.707
dimethylamino	CC(c1ccccc1)N(C)C	C[C](c1ccccc1)N(C)C + [H]	3.710
chloromethyl	CC(CCl)c1ccccc1	C[C](CCl)c1ccccc1 + [H]	3.767
allyl	C=CCC(C)c1ccccc1	C=CC[C](C)c1ccccc1 + [H]	3.776
benzyl	CC(Cc1ccccc1)c1ccccc1	C[C](Cc1ccccc1)c1ccccc1 + [H]	3.803
carboxymethyl	CC(CC(=O)O)c1ccccc1	C[C](CC(=O)O)c1ccccc1 + [H]	3.816
aminomethyl	CC(CN)c1ccccc1	C[C](CN)c1ccccc1 + [H]	3.833
acetoxy	CC(=O)OC(C)c1ccccc1	C[C](OC(C)=O)c1ccccc1 + [H]	3.839
cyanomethyl	CC(CC#N)c1ccccc1	C[C](CC#N)c1ccccc1 + [H]	3.857
hydroxymethyl	CC(CO)c1ccccc1	C[C](CO)c1ccccc1 + [H]	3.860

substituent	molecule	product	bond dissociation enthalpy (eV)
methylthio	COC(=O)CC(=O)OC(=O)CSC	COC(=O)C[C]=O + CSCC([O])=O	3.810
H	COC(=O)CC(=O)OC(C)=O	COC(=O)C[C]=O + CC([O])=O	3.941
ethyl	CCCC(=O)OC(=O)CC(=O)OC	CCCC([O])=O + COC(=O)C[C]=O	3.970
4-aminophenyl	COC(=O)CC(=O)OC(=O)Cc1ccc(N)cc1	COC(=O)C[C]=O + Nc1ccc(CC([O])=O)cc1	3.972
formyl	COC(=O)CC(=O)OC(=O)CC=O	COC(=O)C[C]=O + [O]C(=O)CC=O	4.004
methoxy	COCC(=O)OC(=O)CC(=O)OC	COCC([O])=O + COC(=O)C[C]=O	4.007